Conformers of CCc1cnc(C(=O)[C@H](C2CCC2)S(=O)(=O)Nc2ncno2)cn1, calculated (gas phase, atoms numbered as in the SMILES, hydrogens last, ±0.1 kcal/mol):

{"conformer": "1", "shape": "C1-C2-C3-C4 104°; N5-C6-C7-O8 -176°; C6-C7-C9-C10 -152°; C7-C9-C10-C11 164°; C7-C9-S14-O15 30°", "relative_energy_kcal_per_mol": 0.00}
{"conformer": "2", "shape": "C1-C2-C3-C4 -100°; N5-C6-C7-O8 -169°; C6-C7-C9-C10 -147°; C7-C9-C10-C11 167°; C7-C9-S14-O15 -174°", "relative_energy_kcal_per_mol": 0.48}
{"conformer": "3", "shape": "C1-C2-C3-C4 -108°; N5-C6-C7-O8 -161°; C6-C7-C9-C10 -149°; C7-C9-C10-C11 167°; C7-C9-S14-O15 171°", "relative_energy_kcal_per_mol": 0.54}
{"conformer": "4", "shape": "C1-C2-C3-C4 -107°; N5-C6-C7-O8 -172°; C6-C7-C9-C10 -140°; C7-C9-C10-C11 164°; C7-C9-S14-O15 -163°", "relative_energy_kcal_per_mol": 1.74}
{"conformer": "5", "shape": "C1-C2-C3-C4 1°; N5-C6-C7-O8 -180°; C6-C7-C9-C10 -95°; C7-C9-C10-C11 57°; C7-C9-S14-O15 80°", "relative_energy_kcal_per_mol": 3.32}